# Calculated reaction thermochemistry (isolated molecules, 298.15 K, ±0.04 eV)

reaction	heat of reaction (eV)	ΔG (eV)
NC(=O)NC(=S)Nc1ccccc1 + ClCl (chlorine) -> NC(=O)NC(=S)Nc1ccccc1Cl + Cl (hydrogen chloride)	-1.248	-1.212
NC(=O)NC(=S)Nc1ccccc1 + O (water) -> N (ammonia) + O=C(O)NC(=S)Nc1ccccc1	0.047	0.061
C#CC=CNC(C=C)c1ccc(F)cc1 + Br (hydrogen bromide) -> C#CCC(Br)NC(C=C)c1ccc(F)cc1	-0.609	-0.132
C#CC=CNC(C=C)c1ccc(F)cc1 + O (water) -> C#CC=CNC(c1ccc(F)cc1)C(C)O	-0.569	-0.071
CNNc1cccc(OCF)c1 + ClCl (chlorine) -> FCOc1cccc(NNCCl)c1 + Cl (hydrogen chloride)	-1.457	-1.417
CNNc1cccc(OCF)c1 + O[N+](=O)[O-] (nitric acid) -> CNNc1cc(OCF)cc([N+](=O)[O-])c1 + O (water)	-1.331	-1.270